Bond dissociation enthalpies, calculated (isolated molecules, 298.15 K, ±2 kJ/mol)

(2-oxopropyl)oxirane, CC(=O)CC1CO1:

bond  radicals formed                        bond dissociation enthalpy (kJ/mol)
C-H   CC(=O)CC1[CH]O1 + hydrogen atom, [H]   434
C-H   CC(=O)C[C]1CO1 + hydrogen atom, [H]    426
C-H   [CH2]C(=O)CC1CO1 + hydrogen atom, [H]  401
C-H   CC(=O)[CH]C1CO1 + hydrogen atom, [H]   379
C-C   [CH2]C(C)=O + [CH]1CO1                 376
C-C   methyl radical, [CH3] + O=[C]CC1CO1    355
C-C   acetyl radical, C[C]=O + [CH2]C1CO1    337

COC(CC1CC1)=NCOC(C)=O:

bond  radicals formed                                 bond dissociation enthalpy (kJ/mol)
C-H   COC(CC1[CH]C1)=NCOC(C)=O + hydrogen atom, [H]   455
C-H   COC(C[C]1CC1)=NCOC(C)=O + hydrogen atom, [H]    449
C-O   COC(CC1CC1)=NC[O] + acetyl radical, C[C]=O      416
C-H   [CH2]OC(CC1CC1)=NCOC(C)=O + hydrogen atom, [H]  415
C-H   [CH2]C(=O)OCN=C(CC1CC1)OC + hydrogen atom, [H]  412
C-O   methoxy radical, C[O] + CC(=O)OCN=[C]CC1CC1     410
C-C   COC(CC1CC1)=NCO[C]=O + methyl radical, [CH3]    394
C-C   [CH2]C(=NCOC(C)=O)OC + [CH]1CC1                 390
C-C   CO[C]=NCOC(C)=O + [CH2]C1CC1                    389
C-H   COC([CH]C1CC1)=NCOC(C)=O + hydrogen atom, [H]   378
C-H   COC(CC1CC1)=N[CH]OC(C)=O + hydrogen atom, [H]   370
C-N   COC(=[N])CC1CC1 + [CH2]OC(C)=O                  342
C-O   [CH2]N=C(CC1CC1)OC + CC([O])=O                  337
C-O   methyl radical, [CH3] + CC(=O)OCN=C([O])CC1CC1  304

OB(O)c1ccsn1:

bond  radicals formed                       bond dissociation enthalpy (kJ/mol)
B-O   hydroxyl radical, [OH] + O[B]c1ccsn1  641
O-H   [O]B(O)c1ccsn1 + hydrogen atom, [H]   501
C-B   O[B]O + [c]1ccsn1                     499
C-H   OB(O)c1c[c]sn1 + hydrogen atom, [H]   490
C-H   OB(O)c1[c]csn1 + hydrogen atom, [H]   490

N#CC(N)C(=O)NCC(F)(F)F:

bond  radicals formed                                 bond dissociation enthalpy (kJ/mol)
C-F   N#CC(N)C(=O)NC[C](F)F + fluorine atom, [F]      535
N-H   N#CC(N)C(=O)[N]CC(F)(F)F + hydrogen atom, [H]   466
N-H   N#CC([NH])C(=O)NCC(F)(F)F + hydrogen atom, [H]  430
C-C   [C]#N + N[CH]C(=O)NCC(F)(F)F                    428
C-N   N#CC(N)[C]=O + [NH]CC(F)(F)F                    421
C-N   N#CC(N)C([NH])=O + [CH2]C(F)(F)F                416
C-H   N#CC(N)C(=O)N[CH]C(F)(F)F + hydrogen atom, [H]  401
C-C   [CH2]NC(=O)C(N)C#N + F[C](F)F                   386
C-N   N#C[CH]C(=O)NCC(F)(F)F + amino radical, [NH2]   317
C-H   N#C[C](N)C(=O)NCC(F)(F)F + hydrogen atom, [H]   308
C-C   N#C[CH]N + O=[C]NCC(F)(F)F                      296

O=[N+]([O-])c1cncc(-c2ccccc2)c1:

bond  radicals formed                                         bond dissociation enthalpy (kJ/mol)
C-C   O=[N+]([O-])c1c[c]cnc1 + phenyl radical, [c]1ccccc1     499
C-H   O=[N+]([O-])c1[c]c(-c2ccccc2)cnc1 + hydrogen atom, [H]  482
C-H   O=[N+]([O-])c1cncc(-c2cc[c]cc2)c1 + hydrogen atom, [H]  474
C-H   O=[N+]([O-])c1cncc(-c2c[c]ccc2)c1 + hydrogen atom, [H]  473
C-H   O=[N+]([O-])c1cncc(-c2[c]cccc2)c1 + hydrogen atom, [H]  471
C-H   O=[N+]([O-])c1[c]ncc(-c2ccccc2)c1 + hydrogen atom, [H]  459
C-H   O=[N+]([O-])c1cn[c]c(-c2ccccc2)c1 + hydrogen atom, [H]  450
C-N   O=[N+][O-] + [c]1cncc(-c2ccccc2)c1                      301

CCCC(C)c1ccccc1:

bond  radicals formed                             bond dissociation enthalpy (kJ/mol)
C-H   CCCC(C)c1cc[c]cc1 + hydrogen atom, [H]      472
C-H   CCCC(C)c1[c]cccc1 + hydrogen atom, [H]      471
C-H   CCCC(C)c1c[c]ccc1 + hydrogen atom, [H]      470
C-H   [CH2]C(CCC)c1ccccc1 + hydrogen atom, [H]    425
C-C   C[CH]CCC + phenyl radical, [c]1ccccc1       424
C-H   [CH2]CCC(C)c1ccccc1 + hydrogen atom, [H]    423
C-H   CC[CH]C(C)c1ccccc1 + hydrogen atom, [H]     415
C-H   C[CH]CC(C)c1ccccc1 + hydrogen atom, [H]     413
C-C   methyl radical, [CH3] + [CH2]CC(C)c1ccccc1  375
C-C   ethyl radical, [CH2]C + [CH2]C(C)c1ccccc1   373
C-H   CCC[C](C)c1ccccc1 + hydrogen atom, [H]      365
C-C   CCC[CH]c1ccccc1 + methyl radical, [CH3]     323
C-C   [CH2]CC + C[CH]c1ccccc1                     320

CSc1ccc(N)cc1:

bond  radicals formed                         bond dissociation enthalpy (kJ/mol)
C-H   CSc1c[c]c(N)cc1 + hydrogen atom, [H]    473
C-H   CSc1[c]cc(N)cc1 + hydrogen atom, [H]    473
C-N   CSc1cc[c]cc1 + amino radical, [NH2]     436
C-H   [CH2]Sc1ccc(N)cc1 + hydrogen atom, [H]  391
N-H   CSc1ccc([NH])cc1 + hydrogen atom, [H]   370
C-S   C[S] + Nc1cc[c]cc1                      363
C-S   methyl radical, [CH3] + Nc1ccc([S])cc1  264